# Calculated bond lengths and angles of C#C[C@@H]1CCC[C@H]([Si](C)(C)C)[C@H]1OC(=O)c1c[nH]cc1C(N)=O (gas phase, atoms numbered as in the SMILES, hydrogens last)

bond: length (Å)
- C1#C2: 1.205
- C2-C3: 1.462
- C3-C4: 1.533
- C4-C5: 1.522
- C5-C6: 1.525
- C6-C7: 1.538
- C7-Si8: 1.899
- Si8-C9: 1.872
- Si8-C10: 1.869
- Si8-C11: 1.867
- C7-C12: 1.523
- C12-O13: 1.442
- O13-C14: 1.346
- C14=O15: 1.214
- C14-C16: 1.463
- C16:C17: 1.381
- C17:N18: 1.357
- N18:C19: 1.365
- C19:C20: 1.372
- C20-C21: 1.491
- C21-N22: 1.346
- C21=O23: 1.224
- C12-C3: 1.532
- C20:C16: 1.442

angle: value (degrees)
- C1-C2-C3: 178.8
- C2-C3-C4: 111.6
- C2-C3-C12: 111.2
- C4-C3-C12: 109.6
- C3-C4-C5: 110.8
- C4-C5-C6: 111.3
- C5-C6-C7: 112.0
- C6-C7-Si8: 111.8
- C6-C7-C12: 108.7
- Si8-C7-C12: 113.7
- C7-Si8-C9: 107.8
- C7-Si8-C10: 111.4
- C7-Si8-C11: 109.4
- C9-Si8-C10: 107.9